Bond lengths and angles (calculated, gas phase, atoms numbered as in the SMILES, hydrogens last):

**C=CO[C@H](/C=C\CCO)C(F)(F)F**

bond: length (Å)
C1=C2: 1.333
C2-O3: 1.358
O3-C4: 1.410
C4-C5: 1.508
C5=C6: 1.336
C6-C7: 1.497
C7-C8: 1.524
C8-O9: 1.415
C4-C10: 1.523
C10-F11: 1.337
C10-F12: 1.331
C10-F13: 1.332

angle: value (degrees)
C1-C2-O3: 127.7
C2-O3-C4: 116.3
O3-C4-C5: 115.1
O3-C4-C10: 105.4
C5-C4-C10: 111.6
C4-C5-C6: 127.3
C5-C6-C7: 129.4
C6-C7-C8: 111.2
C7-C8-O9: 112.7
C4-C10-F11: 109.5
C4-C10-F12: 112.5
C4-C10-F13: 111.3
F11-C10-F12: 107.9
F11-C10-F13: 107.7

**C=CO[C@H](/C=C\CCO)[Si](C)(C)C**

bond: length (Å)
C1=C2: 1.335
C2-O3: 1.355
O3-C4: 1.435
C4-C5: 1.501
C5=C6: 1.339
C6-C7: 1.500
C7-C8: 1.524
C8-O9: 1.415
C4-Si10: 1.906
Si10-C11: 1.867
Si10-C12: 1.864
Si10-C13: 1.863

angle: value (degrees)
C1-C2-O3: 128.0
C2-O3-C4: 116.6
O3-C4-C5: 114.6
O3-C4-Si10: 106.5
C5-C4-Si10: 112.3
C4-C5-C6: 129.1
C5-C6-C7: 129.1
C6-C7-C8: 111.6
C7-C8-O9: 112.8
C4-Si10-C11: 107.2
C4-Si10-C12: 107.7
C4-Si10-C13: 109.6
C11-Si10-C12: 110.9
C11-Si10-C13: 110.7

**C=CO[C@H](/C=C\CCO)c1ccc(Cl)cc1**

bond: length (Å)
C1=C2: 1.333
C2-O3: 1.356
O3-C4: 1.429
C4-C5: 1.504
C5=C6: 1.336
C6-C7: 1.497
C7-C8: 1.526
C8-O9: 1.415
C4-C10: 1.509
C10:C11: 1.392
C11:C12: 1.391
C12:C13: 1.387
C13-Cl14: 1.732
C13:C15: 1.389
C15:C16: 1.388
C16:C10: 1.395

angle: value (degrees)
C1-C2-O3: 128.7
C2-O3-C4: 117.5
O3-C4-C5: 109.9
O3-C4-C10: 106.6
C5-C4-C10: 110.2
C4-C5-C6: 127.5
C5-C6-C7: 127.6
C6-C7-C8: 111.0
C7-C8-O9: 111.9
C4-C10-C11: 120.3
C4-C10-C16: 120.4
C11-C10-C16: 119.3
C10-C11-C12: 120.7
C11-C12-C13: 119.1